Reaction enthalpies from bond strengths (calculated, isolated molecules, 298.15 K, bond dissociation enthalpies in kJ/mol, machine-learned potential, ±3 kJ/mol)

CS(=O)(=O)c1cc([N+](=O)[O-])ccc1S + CCl → CSc1ccc([N+](=O)[O-])cc1S(C)(=O)=O + Cl: ΔH -21 kJ/mol
  broken: S-H in CS(=O)(=O)c1cc([N+](=O)[O-])ccc1S 362, C-Cl in CCl 350
  formed: S-C in CSc1ccc([N+](=O)[O-])cc1S(C)(=O)=O 302, H-Cl in Cl 431

CS(=O)(=O)c1ccc(C(N)=O)cc1C(=O)O + N → CS(N)(=O)=O + NC(=O)c1cccc(C(=O)O)c1: ΔH -30 kJ/mol
  broken: S-C in CS(=O)(=O)c1ccc(C(N)=O)cc1C(=O)O 326, N-H in N 449
  formed: S-N in CS(N)(=O)=O 328, C-H in NC(=O)c1cccc(C(=O)O)c1 477

CSc1cc(F)ccc1C(C)=O + [H][H] → C + CSc1cc(F)ccc1C=O: ΔH -37 kJ/mol
  broken: C-C in CSc1cc(F)ccc1C(C)=O 335, H-H in [H][H] 435
  formed: C-H in C 438, C-H in CSc1cc(F)ccc1C=O 369